## Effects of one substituent (calculated, isolated molecules, 298.15 K, from a machine-learned potential, ±0.6 kcal/mol)

### Bond dissociation enthalpy

substituent: molecule | product | bond dissociation enthalpy (kcal/mol)
cyclobutyl: Cc1ccc(CC(CO)C2CCC2)cc1 | Cc1ccc([CH]C(CO)C2CCC2)cc1 + [H] | 88.0
allyl: C=CCC(CO)Cc1ccc(C)cc1 | C=CCC([CH]c1ccc(C)cc1)CO + [H] | 88.6
H: Cc1ccc(CCCO)cc1 | Cc1ccc([CH]CCO)cc1 + [H] | 87.3
2-hydroxyethyl: Cc1ccc(CC(CO)CCO)cc1 | Cc1ccc([CH]C(CO)CCO)cc1 + [H] | 89.3
isopropyl: Cc1ccc(CC(CO)C(C)C)cc1 | Cc1ccc([CH]C(CO)C(C)C)cc1 + [H] | 86.9
ethynyl: C#CC(CO)Cc1ccc(C)cc1 | C#CC([CH]c1ccc(C)cc1)CO + [H] | 89.1
2-thienyl: Cc1ccc(CC(CO)c2cccs2)cc1 | Cc1ccc([CH]C(CO)c2cccs2)cc1 + [H] | 88.7
dimethylphosphino: Cc1ccc(CC(CO)P(C)C)cc1 | Cc1ccc([CH]C(CO)P(C)C)cc1 + [H] | 86.3
aminomethyl: Cc1ccc(CC(CN)CO)cc1 | Cc1ccc([CH]C(CN)CO)cc1 + [H] | 88.1

substituent: molecule | product | bond dissociation enthalpy (kcal/mol)
acetoxy: CC(=O)OC(C)CCC(C)C | [CH2]C(C)OC(C)=O + [CH2]C(C)C | 90.2
trifluoromethyl: CC(C)CCC(C)C(F)(F)F | [CH2]C(C)C + [CH2]C(C)C(F)(F)F | 89.5
chloro: CC(C)CCC(C)Cl | [CH2]C(C)C + [CH2]C(C)Cl | 89.0
mercapto: CC(C)CCC(C)S | [CH2]C(C)C + [CH2]C(C)S | 87.8
vinyl: C=CC(C)CCC(C)C | [CH2]C(C)C=C + [CH2]C(C)C | 89.3
acetamido: CC(=O)NC(C)CCC(C)C | [CH2]C(C)NC(C)=O + [CH2]C(C)C | 89.7
dimethylamino: CC(C)CCC(C)N(C)C | [CH2]C(C)C + [CH2]C(C)N(C)C | 88.8
cyclopropyl: CC(C)CCC(C)C1CC1 | [CH2]C(C)C + [CH2]C(C)C1CC1 | 88.6
carbamoyl: CC(C)CCC(C)C(N)=O | [CH2]C(C)C + [CH2]C(C)C(N)=O | 90.0
fluoro: CC(C)CCC(C)F | [CH2]C(C)C + [CH2]C(C)F | 90.2
hydroxymethyl: CC(C)CCC(C)CO | [CH2]C(C)C + [CH2]C(C)CO | 88.1
aminomethyl: CC(C)CCC(C)CN | [CH2]C(C)C + [CH2]C(C)CN | 88.1
methylsulfonyl: CC(C)CCC(C)S(C)(=O)=O | [CH2]C(C)C + [CH2]C(C)S(C)(=O)=O | 88.0
phenyl: CC(C)CCC(C)c1ccccc1 | [CH2]C(C)C + [CH2]C(C)c1ccccc1 | 89.5
amino: CC(C)CCC(C)N | [CH2]C(C)C + [CH2]C(C)N | 89.3
formyl: CC(C)CCC(C)C=O | [CH2]C(C)C + [CH2]C(C)C=O | 88.9
hydroxy: CC(C)CCC(C)O | [CH2]C(C)C + [CH2]C(C)O | 89.3
benzyl: CC(C)CCC(C)Cc1ccccc1 | [CH2]C(C)C + [CH2]C(C)Cc1ccccc1 | 89.0
isopropyl: CC(C)CCC(C)C(C)C | [CH2]C(C)C + [CH2]C(C)C(C)C | 88.0
carboxy: CC(C)CCC(C)C(=O)O | [CH2]C(C)C + [CH2]C(C)C(=O)O | 89.6

### Diels-Alder reaction with ethylene with C=C

substituent: molecule | product | reaction enthalpy (kcal/mol)
dihydroxyboryl: O=C1C=CC=CC1B(O)O | O=C1C2C=CC(CC2)C1B(O)O | -28.4
carboxymethyl: O=C(O)CC1C=CC=CC1=O | O=C(O)CC1C(=O)C2C=CC1CC2 | -31.2
acetoxy: CC(=O)OC1C=CC=CC1=O | CC(=O)OC1C(=O)C2C=CC1CC2 | -31.5
4-nitrophenyl: O=C1C=CC=CC1c1ccc([N+](=O)[O-])cc1 | O=C1C2C=CC(CC2)C1c1ccc([N+](=O)[O-])cc1 | -30.5
ethyl: CCC1C=CC=CC1=O | CCC1C(=O)C2C=CC1CC2 | -30.1
4-fluorophenyl: O=C1C=CC=CC1c1ccc(F)cc1 | O=C1C2C=CC(CC2)C1c1ccc(F)cc1 | -30.4
propargyl: C#CCC1C=CC=CC1=O | C#CCC1C(=O)C2C=CC1CC2 | -31.1
trifluoromethyl: O=C1C=CC=CC1C(F)(F)F | O=C1C2C=CC(CC2)C1C(F)(F)F | -31.5
2-thienyl: O=C1C=CC=CC1c1cccs1 | O=C1C2C=CC(CC2)C1c1cccs1 | -31.6
dimethylamino: CN(C)C1C=CC=CC1=O | CN(C)C1C(=O)C2C=CC1CC2 | -29.9
vinyl: C=CC1C=CC=CC1=O | C=CC1C(=O)C2C=CC1CC2 | -30.6
dimethylphosphino: CP(C)C1C=CC=CC1=O | CP(C)C1C(=O)C2C=CC1CC2 | -27.3
methyl: CC1C=CC=CC1=O | CC1C(=O)C2C=CC1CC2 | -30.6
4-methylphenyl: Cc1ccc(C2C=CC=CC2=O)cc1 | Cc1ccc(C2C(=O)C3C=CC2CC3)cc1 | -30.4
cyclobutyl: O=C1C=CC=CC1C1CCC1 | O=C1C2C=CC(CC2)C1C1CCC1 | -30.3
methylsulfonyl: CS(=O)(=O)C1C=CC=CC1=O | CS(=O)(=O)C1C(=O)C2C=CC1CC2 | -31.6
carboxy: O=C(O)C1C=CC=CC1=O | O=C(O)C1C(=O)C2C=CC1CC2 | -30.8
2-hydroxyethyl: O=C1C=CC=CC1CCO | O=C1C2C=CC(CC2)C1CCO | -29.8
acetyl: CC(=O)C1C=CC=CC1=O | CC(=O)C1C(=O)C2C=CC1CC2 | -32.1
acetamido: CC(=O)NC1C=CC=CC1=O | CC(=O)NC1C(=O)C2C=CC1CC2 | -31.2